# Computed bond dissociation enthalpy by substituent (gas phase, 298.15 K, from a machine-learned potential, ±2 kJ/mol)

substituent     molecule           product                     bond dissociation enthalpy (kJ/mol)
methylsulfonyl  CS(=O)(=O)CCCCO    CS(=O)(=O)C[CH]CCO + [H]    400.6
propargyl       C#CCCCCCO          C#CCC[CH]CCO + [H]          405.8
chloromethyl    OCCCCCCl           OCC[CH]CCCl + [H]           407.9
acetyl          CC(=O)CCCCO        CC(=O)C[CH]CCO + [H]        411.6
H               1-butanol (CCCCO)  C[CH]CCO + [H]              411.8
cyanomethyl     N#CCCCCCO          N#CCC[CH]CCO + [H]          412.0
methyl          CCCCCO             CC[CH]CCO + [H]             412.5
methoxy         COCCCCO            COC[CH]CCO + [H]            412.7
isopropyl       CC(C)CCCCO         CC(C)C[CH]CCO + [H]         412.9
vinyl           C=CCCCCO           C=CC[CH]CCO + [H]           414.1
nitro           O=[N+]([O-])CCCCO  O=[N+]([O-])C[CH]CCO + [H]  414.5
acetamido       CC(=O)NCCCCO       CC(=O)NC[CH]CCO + [H]       414.6

substituent    molecule                       product                              bond dissociation enthalpy (kJ/mol)
H              CC(C)CC(=O)Nc1ccccc1           CC(C)C[C]=O + [NH]c1ccccc1           349.3
isopropyl      CC(C)CC(=O)Nc1cccc(C(C)C)c1    CC(C)C[C]=O + CC(C)c1cccc([NH])c1    349.9
vinyl          C=Cc1cccc(NC(=O)CC(C)C)c1      C=Cc1cccc([NH])c1 + CC(C)C[C]=O      350.5
acetoxy        CC(=O)Oc1cccc(NC(=O)CC(C)C)c1  CC(=O)Oc1cccc([NH])c1 + CC(C)C[C]=O  350.7
bromo          CC(C)CC(=O)Nc1cccc(Br)c1       CC(C)C[C]=O + [NH]c1cccc(Br)c1       351.6
ethynyl        C#Cc1cccc(NC(=O)CC(C)C)c1      C#Cc1cccc([NH])c1 + CC(C)C[C]=O      351.6
hydroxy        CC(C)CC(=O)Nc1cccc(O)c1        CC(C)C[C]=O + [NH]c1cccc(O)c1        351.8
dimethylamino  CC(C)CC(=O)Nc1cccc(N(C)C)c1    CC(C)C[C]=O + CN(C)c1cccc([NH])c1    352.3
acetyl         CC(=O)c1cccc(NC(=O)CC(C)C)c1   CC(=O)c1cccc([NH])c1 + CC(C)C[C]=O   353.1
carbamoyl      CC(C)CC(=O)Nc1cccc(C(N)=O)c1   CC(C)C[C]=O + [NH]c1cccc(C(N)=O)c1   353.5
formyl         CC(C)CC(=O)Nc1cccc(C=O)c1      CC(C)C[C]=O + [NH]c1cccc(C=O)c1      354.2
cyano          CC(C)CC(=O)Nc1cccc(C#N)c1      CC(C)C[C]=O + N#Cc1cccc([NH])c1      355.2

substituent    molecule                product                          bond dissociation enthalpy (kJ/mol)
H              S=CCCc1ccccc1           S=C[CH]Cc1ccccc1 + [H]           328.2
carboxymethyl  O=C(O)CC(=S)CCc1ccccc1  O=C(O)CC(=S)[CH]Cc1ccccc1 + [H]  336.7
bromo          S=C(Br)CCc1ccccc1       S=C(Br)[CH]Cc1ccccc1 + [H]       345.8
cyclopropyl    S=C(CCc1ccccc1)C1CC1    S=C([CH]Cc1ccccc1)C1CC1 + [H]    350.0
mercapto       S=C(S)CCc1ccccc1        S=C(S)[CH]Cc1ccccc1 + [H]        353.7
methoxy        COC(=S)CCc1ccccc1       COC(=S)[CH]Cc1ccccc1 + [H]       370.5
dimethylamino  CN(C)C(=S)CCc1ccccc1    CN(C)C(=S)[CH]Cc1ccccc1 + [H]    383.5